## Calculated geometry and vibrations (isolated molecules, Å, at the energy minimum)

### CN[C@H]1CCC[C@H](C)[C@H]1Cn1ncnc1Oc1cnccn1, C15H22N6O

Harmonic vibrations (cm^-1): 16, 20, 40, 56, 70, 86, 96, 120, 140, 157, 183, 208, 214, 230, 257, 267, 288, 306, 326, 361, 380, 410, 429, 446, 469, 497, 521, 545, 578, 611, 630, 639, 686, 721, 757, 761, 782, 818, 831, 836, 862, 868, 883, 895, 899, 921, 942, 978, 984, 984, 988, 1003, 1018, 1029, 1044, 1062, 1080, 1086, 1090, 1111, 1133, 1165, 1173, 1186, 1188, 1192, 1210, 1212, 1224, 1250, 1258, 1288, 1301, 1307, 1318, 1322, 1329, 1342, 1353, 1371, 1373, 1389, 1391, 1396, 1411, 1416, 1423, 1436, 1453, 1461, 1485, 1494, 1496, 1502, 1505, 1508, 1509, 1512, 1515, 1528, 1555, 1564, 1598, 1631, 2927, 2967, 3019, 3021, 3030, 3034, 3036, 3050, 3063, 3079, 3084, 3091, 3098, 3106, 3114, 3130, 3152, 3189, 3197, 3208, 3271, 3500
Zero-point energy: 984 kJ/mol
Entropy at 298.15 K (vibrations below 60 cm^-1 counted as 60): 605.8 J/(mol K)
Rotational constants (GHz): 0.440, 0.206, 0.167

44
CN[C@H]1CCC[C@H](C)[C@H]1Cn1ncnc1Oc1cnccn1
H -2.3123 1.9876 0.9584
H 1.0784 3.6126 -0.3566
C 2.0040 3.7881 2.1952
H 2.4127 4.2482 1.2981
O 1.1302 -2.5382 -1.0181
H 1.3447 -3.0067 -3.5464
C 0.1921 0.6425 1.2033
H -1.2184 2.9090 -0.8502
C -2.3160 0.8990 0.9160
N 0.6740 -3.8016 0.9508
C 0.0537 -2.7718 -1.8311
C -0.8045 0.8080 -1.1149
H 1.5898 1.9261 2.8592
H -1.1485 -0.7557 0.2999
C 0.3259 -2.9879 -3.1852
H -0.2781 2.7069 1.4849
H -0.1908 2.5556 -2.2209
H -2.4684 0.5267 1.9292
N -1.1565 -2.7396 -1.3308
C 0.6655 -3.3768 2.2417
N 0.9148 -2.0910 2.4197
H -2.7149 -3.3082 -4.2502
H -1.7143 0.6385 -1.6951
H -0.0254 0.2018 -1.5872
C -1.9046 -3.1518 -3.5530
N 1.7494 2.3730 1.9640
C -1.0288 0.3301 0.3240
H 1.1035 4.3469 2.4840
H 1.7041 2.0152 -0.7106
H -3.1736 0.5960 0.3148
H 1.6382 -0.2105 -0.1948
C 0.5833 2.1231 1.1212
C 0.8339 2.5506 -0.3217
H 2.2563 0.0296 1.4363
H -3.1560 -2.9249 -1.8151
H -0.0704 0.4209 2.2435
N 1.0885 -1.6497 1.1481
N -0.6592 -3.1736 -4.0492
C -2.1492 -2.9403 -2.2084
C 1.3812 -0.2585 0.8606
H 0.4791 -4.0332 3.0729
C 0.9353 -2.6855 0.3154
C -0.3935 2.2756 -1.1865
H 2.7448 3.8937 2.9845

### CN[C@H]1CCC[C@@H](C)[C@@H]1Cn1ncnc1Oc1cnccn1, C15H22N6O

Harmonic vibrations (cm^-1): 10, 32, 40, 47, 77, 80, 109, 114, 137, 164, 188, 192, 219, 232, 263, 292, 307, 326, 337, 360, 373, 407, 425, 429, 450, 477, 490, 530, 546, 556, 595, 645, 686, 716, 753, 767, 776, 815, 837, 846, 865, 882, 891, 892, 910, 936, 949, 962, 984, 991, 992, 995, 1028, 1034, 1068, 1078, 1086, 1102, 1105, 1125, 1133, 1158, 1163, 1185, 1190, 1195, 1212, 1217, 1228, 1254, 1256, 1287, 1296, 1302, 1308, 1326, 1329, 1334, 1343, 1344, 1379, 1384, 1386, 1395, 1399, 1411, 1423, 1435, 1458, 1467, 1486, 1486, 1489, 1492, 1501, 1502, 1505, 1509, 1518, 1531, 1561, 1567, 1604, 1620, 2981, 2985, 3000, 3006, 3009, 3016, 3022, 3035, 3068, 3074, 3078, 3087, 3089, 3106, 3117, 3122, 3144, 3182, 3201, 3229, 3270, 3489
Zero-point energy: 983 kJ/mol
Entropy at 298.15 K (vibrations below 60 cm^-1 counted as 60): 604.9 J/(mol K)
Rotational constants (GHz): 0.472, 0.204, 0.164

44
CN[C@H]1CCC[C@@H](C)[C@@H]1Cn1ncnc1Oc1cnccn1
C -2.1423 1.2665 -0.9483
N 2.0225 -0.7627 2.9528
C -0.8625 3.0749 -2.0887
N -0.9070 -0.3584 0.5104
H -1.0643 3.7823 -1.2768
H -2.9296 -1.0839 0.3012
H -1.6494 -2.0535 -0.4415
H 2.5599 3.0098 -1.6219
C -0.6181 -5.0138 1.4799
H 1.5170 4.1227 -2.4869
C 0.3434 1.4671 -0.5556
N 1.9606 1.3082 2.0337
H -2.9550 2.6486 -2.3946
C -2.0264 2.1070 -2.2101
C -1.8958 -1.4253 0.4150
H -0.6530 -0.1599 -1.5218
H 0.7007 1.7323 -2.6570
C 1.0261 -2.9745 1.1238
C 0.4622 2.3715 -1.7967
H 1.6461 -0.2405 -0.8723
C -0.0399 -4.7495 0.2500
H -2.9747 0.5683 -1.0351
N 0.7875 -3.7169 0.0648
C -0.8479 0.5049 -0.6692
C 0.4814 -3.2421 2.3860
N 1.8648 0.3578 1.0700
H 0.1836 2.1193 0.3118
O 1.8882 -1.9402 0.8643
H -1.8671 1.4488 -3.0695
C 1.8999 -0.8470 1.6462
H -1.1017 0.2133 1.3255
H -0.2433 -5.3709 -0.6115
H 1.4067 3.9988 -0.7311
N -0.3535 -4.2624 2.5530
H -2.3536 1.9163 -0.0913
C 1.5558 3.4270 -1.6487
H -0.7572 3.6661 -3.0005
H 2.5055 1.2847 -0.6394
H -1.2959 -5.8451 1.6129
H -1.8428 -2.0448 1.3089
C 2.0475 0.5865 3.1349
H 2.1433 1.0439 4.1036
C 1.6480 0.6986 -0.3213
H 0.7303 -2.6337 3.2411

### O=C(/C=C(\O)S)CO, C4H6O3S

Harmonic vibrations (cm^-1): 71, 124, 150, 160, 220, 283, 341, 406, 416, 455, 558, 658, 713, 769, 827, 933, 937, 976, 1024, 1119, 1142, 1210, 1260, 1313, 1395, 1438, 1483, 1500, 1624, 1664, 2719, 3014, 3045, 3091, 3223, 3726
Zero-point energy: 263 kJ/mol
Entropy at 298.15 K (vibrations below 60 cm^-1 counted as 60): 383.9 J/(mol K)
Rotational constants (GHz): 5.281, 0.775, 0.678

14
O=C(/C=C(\O)S)CO
C 0.0226 0.4857 0.6932
H -2.3211 0.5367 -0.8123
O 0.2802 -1.0788 -1.0437
H 2.3886 -0.3544 3.2316
H -0.9330 -0.8430 -2.6151
C 1.0132 -0.0800 1.4441
C -0.3022 -0.0832 -0.5784
O -1.5844 -0.1291 -2.6129
H 1.3288 -1.3801 0.1618
C -1.4003 0.5460 -1.4037
H -1.1367 1.5936 -1.5800
O 1.6984 -1.1381 1.0581
H -0.5093 1.3503 1.0572
S 1.4550 0.5744 3.0001

### CS[C@H]1C[C@H](CCCc2cc[nH]n2)N(C(=O)OC(C)(C)C)CS1, C16H27N3O2S2

Harmonic vibrations (cm^-1): 8, 22, 31, 36, 53, 58, 67, 73, 82, 103, 109, 130, 133, 153, 159, 198, 210, 218, 252, 263, 272, 285, 310, 316, 329, 334, 353, 366, 386, 398, 413, 429, 459, 474, 498, 503, 538, 592, 648, 658, 689, 697, 729, 737, 744, 763, 779, 787, 790, 820, 839, 866, 880, 895, 907, 935, 941, 945, 947, 958, 975, 981, 986, 994, 1008, 1056, 1060, 1064, 1067, 1077, 1096, 1103, 1114, 1135, 1166, 1192, 1202, 1210, 1218, 1240, 1255, 1288, 1290, 1294, 1299, 1301, 1312, 1323, 1331, 1346, 1358, 1374, 1392, 1400, 1404, 1406, 1408, 1420, 1428, 1453, 1462, 1473, 1476, 1478, 1483, 1490, 1491, 1496, 1496, 1498, 1500, 1506, 1506, 1513, 1535, 1578, 1754, 3025, 3028, 3033, 3037, 3038, 3038, 3040, 3045, 3046, 3060, 3072, 3079, 3087, 3112, 3113, 3115, 3124, 3127, 3136, 3148, 3152, 3156, 3160, 3164, 3258, 3276, 3690
Zero-point energy: 1117 kJ/mol
Entropy at 298.15 K (vibrations below 60 cm^-1 counted as 60): 711.3 J/(mol K)
Rotational constants (GHz): 0.331, 0.125, 0.103

50
CS[C@H]1C[C@H](CCCc2cc[nH]n2)N(C(=O)OC(C)(C)C)CS1
H 2.1439 0.3936 -3.1482
N 0.2474 -1.3041 0.0241
C -0.4651 -5.2373 3.9332
C -0.2222 -0.6616 1.2510
C 0.2343 -1.4362 2.4963
H -0.5719 1.7697 -0.0456
H -3.3025 0.3976 0.0156
H -0.1931 -0.9520 3.3779
H -4.0749 4.1422 -3.3123
H -1.5424 -5.0920 3.8827
C 1.2501 -0.8042 -0.7685
H 1.5662 3.0183 -0.5921
H 4.6724 1.1763 -1.5241
C -2.1399 2.5600 -1.1939
H 4.1834 0.4327 0.0021
H -1.9558 2.3004 0.9078
N -1.2985 2.8784 -2.1749
H -1.9168 -0.1488 -0.9080
C -0.1640 -2.9066 2.5009
N -2.0552 3.5332 -3.0755
O 1.7477 -1.4228 -1.6849
C -1.7373 -0.4442 1.2181
H -1.6277 3.8733 -3.9155
C -0.1209 -2.6793 -0.1755
H 0.2605 -3.0093 -1.1357
H 2.7872 2.4447 0.5629
C -2.2111 0.3598 0.0126
S 0.5851 -3.7738 1.0913
C -1.6604 1.7868 -0.0113
H -0.1238 -5.8002 3.0687
H -4.3307 2.9111 -0.8749
H 1.1016 1.7514 -2.6633
H -1.2491 -3.0171 2.4413
C 2.5468 2.5539 -0.4940
H -1.2059 -2.7787 -0.1586
H 3.9338 -0.4334 -1.5260
H -0.2219 -5.7858 4.8398
H 2.7823 2.0453 -3.1302
C 2.1129 1.3458 -2.6284
C 3.9226 0.5426 -1.0504
H 0.2583 0.3097 1.2908
H 1.3220 -1.3772 2.5721
O 1.5705 0.4488 -0.4106
H 3.2873 3.2068 -0.9539
S 0.3825 -3.6517 4.0464
C -3.4468 3.0184 -1.4778
H -2.0128 0.0756 2.1400
C 2.5606 1.2009 -1.1836
C -3.3472 3.6410 -2.6995
H -2.2612 -1.4021 1.2413